**Electron affinities of radicals, computed (gas phase, 298.15 K, machine-learned potential, ±0.03 eV)**

radical: anion | electron affinity (eV)
O=C(Nc1ccccc1F)NC1CCOC2CC[N]CCC12: O=C(Nc1ccccc1F)NC1CCOC2CC[N-]CCC12 | 1.103
O=C(Nc1ccccn1)[C]1CCC2CCCC2C1: O=C(Nc1ccccn1)[C-]1CCC2CCCC2C1 | 1.773
O=C([N]c1ccccc1F)NC1CCOC2CCNCCC12: O=C([N-]c1ccccc1F)NC1CCOC2CCNCCC12 | 2.778
O=C([N]c1c[nH]nn1)Nc1ccccn1: O=C([N-]c1c[nH]nn1)Nc1ccccn1 | 2.993
O=C([N]c1ccccn1)C1CCC2CCCC2C1: O=C([N-]c1ccccn1)C1CCC2CCCC2C1 | 2.999
O=C([N]C1CCOC2CCNCCC12)Nc1ccccc1F: O=C([N-]C1CCOC2CCNCCC12)Nc1ccccc1F | 3.041
O=C([N]c1ccccn1)Nc1c[nH]nn1: O=C([N-]c1ccccn1)Nc1c[nH]nn1 | 3.196
O=C(NC1=C[N]N=N1)Nc1ccccn1: O=C(Nc1ccccn1)Nc1c[n-]nn1 | 3.435